# Reaction energies, computed (gas phase, 298.15 K, ±3 kJ/mol)

reaction	reaction enthalpy (kJ/mol)	ΔG (kJ/mol)
O=C1NC(c2ccc(Cl)cc2)C1CCCl + hydrogen chloride, Cl → CCC1C(=O)NC1c1ccc(Cl)cc1 + chlorine, ClCl	119	115
CCC1C(=O)NC1c1ccc(Cl)c(Cl)c1 + hydrogen chloride, Cl → CCC1C(=O)NC1c1ccc(Cl)cc1 + chlorine, ClCl	114	110
ethane, CC + CC1CC(=O)N1 → CCC1CC(=O)N1 + methane, C	-12	-9
O=C1CC(CCCl)N1 + hydrogen chloride, Cl → CCC1CC(=O)N1 + chlorine, ClCl	119	116
ethane, CC + CC1NC(=O)C1N(C)C → CCC1NC(=O)C1N(C)C + methane, C	-12	-9
CN(C)C1C(=O)NC1CCCl + hydrogen chloride, Cl → CCC1NC(=O)C1N(C)C + chlorine, ClCl	119	115
CC1NC(=O)C1N(C)C + fluoromethane, CF → CN(C)C1C(=O)NC1CF + methane, C	-18	-14
CN(C)C1C(=O)NC1C(F)Cl + hydrogen chloride, Cl → CN(C)C1C(=O)NC1CF + chlorine, ClCl	131	127
CN(C)C1C(=O)NC1c1ccc(Cl)c([N+](=O)[O-])c1 + water, O → CN(C)C1C(=O)NC1c1ccc(Cl)cc1 + nitric acid, O[N+](=O)[O-]	96	89
CN(C)C1C(=O)NC1(Cl)c1ccc(Cl)cc1 + hydrogen chloride, Cl → CN(C)C1C(=O)NC1c1ccc(Cl)cc1 + chlorine, ClCl	124	121
CN(C)C1=CC(=O)N1 + hydrogen chloride, Cl → CN(C)C1NC(=O)C1Cl	-59	-11
CN(C)C1NC(=O)C1(Cl)Cl + hydrogen chloride, Cl → CN(C)C1NC(=O)C1Cl + chlorine, ClCl	102	99